# Vibrations (computed, isolated molecules, harmonic)

## CS(=O)(=O)[C@@H]1C[C@](C)(CCO)C1, C8H16O3S

Vibrational wavenumbers, cm⁻¹: 50, 56, 127, 138, 162, 195, 223, 236, 270, 280, 303, 313, 333, 363, 397, 428, 506, 518, 532, 576, 584, 676, 776, 823, 840, 855, 898, 930, 939, 963, 969, 995, 1004, 1007, 1052, 1099, 1112, 1131, 1161, 1171, 1203, 1245, 1251, 1252, 1273, 1299, 1322, 1327, 1351, 1360, 1398, 1413, 1418, 1434, 1462, 1463, 1468, 1477, 1498, 1501, 1505, 1518, 3007, 3021, 3027, 3057, 3061, 3074, 3078, 3084, 3095, 3104, 3105, 3143, 3150, 3168, 3173, 3753
Zero-point energy: 631 kJ/mol
Entropy at 298.15 K (vibrations below 60 cm^-1 counted as 60): 467.0 J/(mol K)
Rotational constants (GHz): 1.269, 0.616, 0.505

## CS(=O)(=O)[C@@H]1C[C@@](C)(CCO)C1, C8H16O3S

Vibrational wavenumbers, cm⁻¹: 39, 50, 69, 91, 153, 191, 212, 226, 245, 267, 291, 297, 322, 344, 384, 396, 426, 499, 515, 529, 591, 695, 773, 821, 831, 864, 891, 928, 961, 966, 991, 995, 1000, 1024, 1049, 1094, 1112, 1143, 1158, 1176, 1191, 1240, 1247, 1258, 1261, 1296, 1306, 1323, 1349, 1354, 1369, 1395, 1414, 1460, 1462, 1463, 1472, 1478, 1494, 1503, 1508, 1536, 3012, 3020, 3026, 3050, 3060, 3067, 3070, 3073, 3100, 3102, 3112, 3136, 3156, 3168, 3171, 3855
Zero-point energy: 629 kJ/mol
Entropy at 298.15 K (vibrations below 60 cm^-1 counted as 60): 482.5 J/(mol K)
Rotational constants (GHz): 1.726, 0.427, 0.404

## C[C@]1(CCO)CCCCC[C@H]1CO, C11H22O2

Vibrational wavenumbers, cm⁻¹: 51, 88, 120, 129, 169, 179, 216, 237, 242, 246, 266, 295, 302, 318, 344, 362, 386, 415, 461, 480, 498, 532, 591, 706, 798, 817, 852, 862, 876, 904, 909, 949, 987, 990, 999, 1036, 1051, 1060, 1086, 1093, 1105, 1120, 1128, 1136, 1164, 1205, 1223, 1226, 1239, 1251, 1268, 1285, 1303, 1318, 1321, 1345, 1358, 1376, 1385, 1387, 1394, 1399, 1401, 1404, 1416, 1432, 1459, 1472, 1488, 1492, 1494, 1501, 1503, 1508, 1513, 1524, 1534, 3006, 3007, 3010, 3011, 3014, 3018, 3022, 3025, 3032, 3040, 3048, 3049, 3060, 3063, 3071, 3075, 3077, 3103, 3121, 3148, 3844, 3854
Zero-point energy: 847 kJ/mol
Entropy at 298.15 K (vibrations below 60 cm^-1 counted as 60): 484.8 J/(mol K)
Rotational constants (GHz): 0.921, 0.618, 0.447

## C[C@]1(CCO)CCNC[C@H]1N, C8H18N2O

Vibrational wavenumbers, cm⁻¹: 63, 117, 195, 206, 241, 270, 276, 294, 326, 335, 364, 380, 417, 440, 461, 523, 540, 595, 679, 792, 804, 830, 847, 898, 926, 943, 967, 1002, 1007, 1023, 1044, 1053, 1072, 1119, 1125, 1160, 1179, 1186, 1208, 1213, 1239, 1260, 1293, 1306, 1334, 1346, 1369, 1376, 1393, 1406, 1409, 1428, 1439, 1470, 1481, 1490, 1499, 1508, 1513, 1514, 1520, 1524, 1653, 2971, 2976, 2988, 2996, 3011, 3024, 3029, 3060, 3076, 3080, 3081, 3092, 3097, 3104, 3495, 3541, 3553, 3576
Zero-point energy: 704 kJ/mol
Entropy at 298.15 K (vibrations below 60 cm^-1 counted as 60): 422.4 J/(mol K)
Rotational constants (GHz): 1.460, 0.905, 0.818

## C[C@]1(CCO)CCNC[C@@H]1N, C8H18N2O

Vibrational wavenumbers, cm⁻¹: 80, 121, 152, 174, 216, 234, 250, 260, 271, 289, 338, 353, 386, 400, 453, 487, 501, 552, 613, 700, 800, 813, 850, 894, 910, 936, 983, 992, 1005, 1010, 1018, 1031, 1046, 1102, 1128, 1161, 1173, 1186, 1209, 1220, 1244, 1271, 1279, 1306, 1333, 1341, 1345, 1375, 1380, 1392, 1398, 1410, 1427, 1455, 1474, 1477, 1489, 1497, 1498, 1512, 1524, 1527, 1669, 2949, 3006, 3015, 3025, 3033, 3037, 3042, 3052, 3059, 3073, 3081, 3091, 3114, 3138, 3493, 3500, 3574, 3857
Zero-point energy: 700 kJ/mol
Entropy at 298.15 K (vibrations below 60 cm^-1 counted as 60): 433.7 J/(mol K)
Rotational constants (GHz): 1.550, 0.848, 0.769

## C[C@]1(CCO)CN[C@](/C=N/O)(OC(F)(F)F)O1, C8H13F3N2O4

Vibrational wavenumbers, cm⁻¹: 37, 42, 44, 65, 74, 102, 125, 181, 195, 210, 237, 246, 295, 314, 322, 350, 362, 378, 404, 423, 429, 468, 474, 494, 510, 539, 595, 635, 658, 704, 739, 796, 824, 856, 862, 913, 947, 952, 961, 981, 998, 1004, 1032, 1057, 1107, 1117, 1151, 1175, 1186, 1190, 1215, 1238, 1249, 1264, 1280, 1294, 1317, 1330, 1377, 1392, 1405, 1420, 1445, 1455, 1466, 1495, 1497, 1506, 1526, 1534, 1707, 3017, 3019, 3035, 3049, 3090, 3096, 3104, 3130, 3145, 3166, 3569, 3810, 3836
Zero-point energy: 606 kJ/mol
Entropy at 298.15 K (vibrations below 60 cm^-1 counted as 60): 549.8 J/(mol K)
Rotational constants (GHz): 0.658, 0.321, 0.276